Deprotonation enthalpies of CCCC(N)CCO (calculated, gas phase, 298.15 K, ±1.9 kJ/mol)

ion formed: atom, deprotonation enthalpy (kJ/mol)
- CCCC(N)CC[O-]: O, 1547
- CCCC([NH-])CCO: N, 1581